One bond to hydrogen stretched or pressed, calculated positions (pm) and forces (nN, ±0.014). Atoms in the order of the SMILES, hydrogens last

molecule      bond    relaxed length (pm)  length (pm)  force on H, away from its neighbour (nN)  energy above the relaxed shape (zJ)
CCCC(=N)OCCO  C3–H15  109.1                130.9        -6.219                                    83

CCCC(=N)OCCO

atom x y z Fx Fy Fz
C1 157.8 254.8 -170.1 -0.028 0.030 0.003
C2 76.3 135.6 -122.1 0.390 0.006 0.212
C3 67.9 131.3 30.5 4.855 -0.387 1.857
C4 -13.1 14.9 79.1 0.463 -0.149 0.138
N5 -127.2 18.2 135.7 -0.029 0.089 -0.044
O6 49.2 -100.7 53.3 -0.044 -0.005 -0.020
C7 -10.6 -222.7 101.2 -0.059 -0.010 -0.040
C8 -136.6 -264.5 26.6 0.048 -0.015 -0.039
O9 -256.1 -225.2 89.3 -0.038 0.009 0.017
H10 259.6 250.3 -131.4 -0.020 -0.025 0.009
H11 113.5 348.6 -136.3 0.014 -0.023 -0.012
H12 163.3 257.6 -278.7 -0.016 -0.004 -0.019
H13 -24.7 140.4 -163.2 -0.051 0.009 0.069
H14 120.7 42.8 -157.5 -0.012 -0.013 -0.019
H15 188.6 121.8 80.3 -5.760 0.474 -2.299
H16 23.2 223.5 68.1 0.277 -0.018 0.116
H17 -157.3 114.2 148.1 -0.015 0.020 0.027
H18 -32.2 -212.9 207.5 0.009 0.003 0.016
H19 68.2 -296.0 86.1 0.009 0.010 -0.003
H20 -129.8 -226.7 -76.2 0.002 -0.003 0.014
H21 -138.7 -373.3 21.3 0.002 -0.002 0.014
H22 -241.7 -133.3 116.8 0.001 0.002 0.003